Computed heats of reaction (isolated molecules, 298.15 K, ±3 kJ/mol)

| reaction | type | reaction enthalpy (kJ/mol) | Gibbs energy of reaction (kJ/mol) | log10 K |
| --- | --- | --- | --- | --- |
| CS(=O)(=O)CC=CO + chlorine, ClCl -> O=S(=O)(CCl)CC=CO + hydrogen chloride, Cl | chlorination of a saturated carbon | -96 | -93 | 16.3 |